**Reaction energies, calculated (isolated molecules, 298.15 K, ±2 kJ/mol)**

reaction: type | ΔH (kJ/mol) | ΔG (kJ/mol)
CC1CC1=O + chlorine (ClCl) -> CC1(Cl)CC1=O + hydrogen chloride (Cl): chlorination of a saturated carbon | -115.4 | -113.1
CC1CC1=O + chlorine (ClCl) -> O=C1CC1CCl + hydrogen chloride (Cl): chlorination of a saturated carbon | -116.0 | -114.6
CC(O)S(C)=O -> CC(=O)S(C)=O + hydrogen ([H][H]): loss of hydrogen from the alcohol | 81.5 | 40.6
CC(O)S(C)=O + chlorine (ClCl) -> CS(=O)C(O)CCl + hydrogen chloride (Cl): chlorination of a saturated carbon | -113.5 | -111.5
3-(2-hydroxyethyl)pyridine (OCCc1cccnc1) -> 3-vinylpyridine (C=Cc1cccnc1) + water (O): loss of water | 30.2 | -16.6
3-(2-hydroxyethyl)pyridine (OCCc1cccnc1) + nitric acid (O[N+](=O)[O-]) -> O=[N+]([O-])c1cncc(CCO)c1 + water (O): nitration of the aromatic ring with nitric acid | -118.7 | -113.4
CC#CC=NO + hydrogen ([H][H]) -> CC=CC=NO: hydrogenation of the C#C bond to C=C | -179.7 | -138.7
CC#CC=NO + hydrogen ([H][H]) -> CC#CCNO: hydrogenation of the C=N bond | -53.0 | -18.3